## Tautomeric equilibria (computed, gas phase, 298.15 K, ±2 kJ/mol)

{"tautomer_a": "CC(=O)NN1CCOC(=[N+]([O-])O)C1", "tautomer_b": "CC(=O)NN1CCOC([N+](=O)[O-])C1", "delta_h_a_to_b_kj_per_mol": -67.8, "delta_g_a_to_b_kj_per_mol": -65.7, "b_at_equilibrium": ">99"}
{"tautomer_a": "C=C(O)NN1CCOC([N+](=O)[O-])C1", "tautomer_b": "CC(=O)NN1CCOC([N+](=O)[O-])C1", "delta_h_a_to_b_kj_per_mol": -94.5, "delta_g_a_to_b_kj_per_mol": -98.4, "b_at_equilibrium": ">99"}
{"tautomer_a": "CC(O)=NN1CCOC([N+](=O)[O-])C1", "tautomer_b": "CC(=O)NN1CCOC([N+](=O)[O-])C1", "delta_h_a_to_b_kj_per_mol": -16.8, "delta_g_a_to_b_kj_per_mol": -20.1, "b_at_equilibrium": ">99"}
{"tautomer_a": "CC(O)=NN1CCOC(=[N+]([O-])O)C1", "tautomer_b": "CC(=O)NN1CCOC([N+](=O)[O-])C1", "delta_h_a_to_b_kj_per_mol": -82.9, "delta_g_a_to_b_kj_per_mol": -83.9, "b_at_equilibrium": ">99"}